# Bond lengths and angles, computed (gas phase, atoms numbered as in the SMILES, hydrogens last)

## C[C@H](c1cc2ccccc2[nH]1)[C@@]12CCNC[C@@H]1C2

bond	length (Å)
C1-C2	1.524
C2-C3	1.498
C3:C4	1.370
C4:C5	1.434
C5:C6	1.401
C6:C7	1.384
C7:C8	1.405
C8:C9	1.385
C9:C10	1.394
C10:N11	1.374
C2-C12	1.522
C12-C13	1.525
C13-C14	1.522
C14-N15	1.458
N15-C16	1.455
C16-C17	1.508
C17-C18	1.502
N11:C3	1.381
C17-C12	1.515
C10:C5	1.412
C18-C12	1.504

angle	value (degrees)
C1-C2-C3	111.4
C1-C2-C12	111.5
C3-C2-C12	111.0
C2-C3-C4	131.1
C2-C3-N11	120.2
C4-C3-N11	108.7
C3-C4-C5	107.5
C4-C5-C6	134.2
C4-C5-C10	106.8
C6-C5-C10	119.0
C5-C6-C7	118.9
C6-C7-C8	121.1
C7-C8-C9	121.2
C8-C9-C10	117.3

## c1cnc2c(c1)S[C@H]1SCN[C@@H]21

bond	length (Å)
C1:C2	1.391
C2:N3	1.339
N3:C4	1.326
C4:C5	1.400
C5:C6	1.388
C5-S7	1.754
S7-C8	1.841
C8-S9	1.798
S9-C10	1.865
C10-N11	1.436
N11-C12	1.458
C6:C1	1.390
C12-C8	1.548
C12-C4	1.501

angle	value (degrees)
C2-C1-C6	119.6
C1-C2-N3	123.5
C2-N3-C4	116.6
N3-C4-C5	124.2
N3-C4-C12	122.3
C5-C4-C12	113.5
C4-C5-C6	118.8
C4-C5-S7	113.7
C6-C5-S7	127.5
C5-C6-C1	117.3
C5-S7-C8	91.2
S7-C8-S9	114.0
S7-C8-C12	106.0
S9-C8-C12	106.8

## O=C1CC(=O)N(c2ccco2)C(=O)N1

bond	length (Å)
O1=C2	1.206
C2-C3	1.502
C3-C4	1.506
C4=O5	1.202
C4-N6	1.403
N6-C7	1.405
C7:C8	1.351
C8:C9	1.431
C9:C10	1.355
C10:O11	1.359
N6-C12	1.402
C12=O13	1.201
C12-N14	1.384
N14-C2	1.379
O11:C7	1.354

angle	value (degrees)
O1-C2-C3	123.2
O1-C2-N14	121.5
C3-C2-N14	115.2
C2-C3-C4	117.4
C3-C4-O5	122.3
C3-C4-N6	116.3
O5-C4-N6	121.3
C4-N6-C7	118.1
C4-N6-C12	124.8
C7-N6-C12	116.8
N6-C7-C8	132.1
N6-C7-O11	116.2
C8-C7-O11	111.7
C7-C8-C9	105.4

## C=C[C@H](CF)C[C@@H](C#N)C=C

bond	length (Å)
C1=C2	1.332
C2-C3	1.500
C3-C4	1.517
C4-F5	1.390
C3-C6	1.530
C6-C7	1.538
C7-C8	1.468
C8#N9	1.157
C7-C10	1.506
C10=C11	1.330

angle	value (degrees)
C1-C2-C3	124.2
C2-C3-C4	110.9
C2-C3-C6	111.5
C4-C3-C6	110.0
C3-C4-F5	110.0
C3-C6-C7	112.4
C6-C7-C8	109.3
C6-C7-C10	112.1
C8-C7-C10	109.8
C7-C8-N9	178.9
C7-C10-C11	123.6

## CC(=O)NC(O)(O)CF

bond	length (Å)
C1-C2	1.503
C2=O3	1.227
C2-N4	1.357
N4-C5	1.465
C5-O6	1.381
C5-O7	1.384
C5-C8	1.520
C8-F9	1.383

angle	value (degrees)
C1-C2-O3	121.6
C1-C2-N4	116.4
O3-C2-N4	122.0
C2-N4-C5	122.4
N4-C5-O6	108.3
N4-C5-O7	110.5
N4-C5-C8	110.5
O6-C5-O7	109.5
O6-C5-C8	108.1
O7-C5-C8	109.8
C5-C8-F9	110.0